Vibrations, calculated (gas phase, harmonic)

CS(=O)(=O)C(=O)CCC(=O)c1ccco1, C9H10O5S:

Frequencies (harmonic, cm-1): 22, 28, 49, 63, 118, 121, 167, 178, 197, 206, 230, 271, 308, 325, 376, 402, 472, 495, 521, 524, 585, 607, 654, 703, 747, 766, 773, 856, 898, 905, 908, 926, 974, 980, 988, 1015, 1029, 1042, 1088, 1114, 1181, 1187, 1201, 1232, 1263, 1293, 1344, 1368, 1384, 1396, 1424, 1451, 1452, 1468, 1472, 1515, 1621, 1725, 1793, 3059, 3064, 3066, 3109, 3135, 3172, 3187, 3265, 3277, 3292
Zero-point energy: 5.023 eV
Entropy at 298.15 K (vibrations below 60 cm^-1 counted as 60): 512.8 J/(mol K)
Rotational constants (GHz): 1.567, 0.252, 0.239

CC(C)[C@H](CC(=O)O)c1ccccc1, C12H16O2:

Frequencies (harmonic, cm-1): 22, 37, 55, 57, 100, 129, 180, 218, 238, 244, 302, 330, 360, 406, 410, 440, 477, 547, 583, 602, 627, 639, 700, 712, 769, 795, 858, 862, 913, 928, 931, 948, 974, 987, 993, 1004, 1020, 1051, 1074, 1097, 1130, 1150, 1172, 1179, 1199, 1203, 1225, 1233, 1277, 1310, 1329, 1348, 1353, 1369, 1395, 1406, 1417, 1424, 1476, 1488, 1494, 1501, 1511, 1522, 1532, 1632, 1653, 1813, 3015, 3028, 3031, 3043, 3062, 3099, 3105, 3115, 3121, 3124, 3168, 3178, 3187, 3195, 3207, 3764
Zero-point energy: 6.993 eV
Entropy at 298.15 K (vibrations below 60 cm^-1 counted as 60): 494.9 J/(mol K)
Rotational constants (GHz): 0.740, 0.623, 0.417

CN(C)[C@H]1CC[C@H]1C=O, C7H13NO:

Frequencies (harmonic, cm-1): 76, 113, 132, 177, 248, 254, 266, 288, 349, 368, 476, 524, 605, 699, 768, 807, 900, 926, 956, 968, 997, 1050, 1070, 1098, 1116, 1119, 1131, 1187, 1203, 1246, 1251, 1265, 1272, 1297, 1321, 1359, 1387, 1424, 1443, 1472, 1478, 1492, 1501, 1503, 1506, 1520, 1771, 2924, 2941, 2943, 2947, 3066, 3074, 3076, 3086, 3086, 3123, 3135, 3136, 3154
Zero-point energy: 5.274 eV
Entropy at 298.15 K (vibrations below 60 cm^-1 counted as 60): 395.8 J/(mol K)
Rotational constants (GHz): 2.454, 1.281, 1.071

COC(=O)Cc1cccc(N)c1, C9H11NO2:

Frequencies (harmonic, cm-1): 17, 30, 73, 150, 171, 220, 224, 260, 288, 306, 406, 436, 450, 514, 541, 570, 636, 658, 702, 741, 786, 827, 865, 887, 904, 947, 980, 982, 1015, 1059, 1094, 1135, 1162, 1185, 1186, 1192, 1220, 1290, 1317, 1336, 1352, 1359, 1476, 1485, 1496, 1501, 1508, 1535, 1643, 1655, 1670, 1792, 3066, 3081, 3143, 3148, 3168, 3174, 3180, 3187, 3202, 3567, 3670
Zero-point energy: 5.134 eV
Entropy at 298.15 K (vibrations below 60 cm^-1 counted as 60): 444.2 J/(mol K)
Rotational constants (GHz): 1.742, 0.538, 0.475

FC(F)(F)O[C@H]1CC[C@H]2CNC[C@H]2O1, C8H12F3NO2:

Frequencies (harmonic, cm-1): 30, 54, 69, 111, 170, 187, 228, 284, 289, 346, 396, 433, 464, 511, 526, 589, 626, 636, 684, 696, 736, 796, 856, 865, 892, 918, 926, 947, 971, 1003, 1018, 1067, 1079, 1108, 1115, 1132, 1157, 1173, 1197, 1219, 1229, 1236, 1286, 1295, 1304, 1309, 1318, 1335, 1349, 1359, 1377, 1382, 1406, 1415, 1445, 1471, 1489, 1502, 1503, 1511, 2996, 3015, 3025, 3038, 3051, 3063, 3067, 3082, 3112, 3116, 3118, 3536
Zero-point energy: 5.718 eV
Entropy at 298.15 K (vibrations below 60 cm^-1 counted as 60): 456.2 J/(mol K)
Rotational constants (GHz): 1.530, 0.387, 0.346